Computed conformers (gas phase, atoms numbered as in the SMILES, hydrogens last, from a machine-learned potential, ±0.004 eV)

Cc1ccc(/C=C\C(=O)CCC(=O)O)cc1:

conformer: shape, ΔE (eV)
1: C4-C5-C6-C7 149°; C6-C7-C8-O9 -35°; C7-C8-C10-C11 -169°; C8-C10-C11-C12 65°; C10-C11-C12-O13 10°, 0.000
2: C4-C5-C6-C7 151°; C6-C7-C8-O9 -35°; C7-C8-C10-C11 -169°; C8-C10-C11-C12 65°; C10-C11-C12-O13 9°, 0.001
3: C4-C5-C6-C7 142°; C6-C7-C8-O9 130°; C7-C8-C10-C11 170°; C8-C10-C11-C12 -70°; C10-C11-C12-O13 -102°; hydrogen bond O14-H···O9 1.91 Å, 0.007
4: C4-C5-C6-C7 143°; C6-C7-C8-O9 132°; C7-C8-C10-C11 154°; C8-C10-C11-C12 171°; C10-C11-C12-O13 -11°, 0.012
5: C4-C5-C6-C7 -56°; C6-C7-C8-O9 166°; C7-C8-C10-C11 -154°; C8-C10-C11-C12 -172°; C10-C11-C12-O13 12°, 0.060

FC(F)(F)O[C@@H]1CSCS1:

1: F1-C2-O5-C6 58°; C2-O5-C6-C7 -108°, 0.000
2: F1-C2-O5-C6 67°; C2-O5-C6-C7 -150°, 0.010
3: F1-C2-O5-C6 178°; C2-O5-C6-C7 -113°, 0.039
4: F1-C2-O5-C6 171°; C2-O5-C6-C7 55°, 0.153